Conformers (computed, isolated molecules, atoms numbered as in the SMILES, hydrogens last, from a machine-learned potential, ±0.4 kJ/mol):

**C=CO[C@@]1(N)[C@@H]2CCCC[C@@]2(F)[C@@H]([N+](=O)[O-])O[C@@H]1Br**

conformer	shape	ΔE (kJ/mol)
1	C1-C2-O3-C4 -168°; C2-O3-C4-N5 -34°; O3-C4-N5-H23 164°; C11-C13-N14-O15 80°; O3 on C4 equatorial; N5 on C4 axial; C7 on C6 equatorial; C10 on C11 equatorial; F12 on C11 axial; N14 on C13 axial; Br19 on C18 equatorial; C4 on C6 equatorial; F12 on C11 axial; C13 on C11 equatorial	0.00
2	C1-C2-O3-C4 171°; C2-O3-C4-N5 33°; O3-C4-N5-H23 -71°; C11-C13-N14-O15 80°; O3 on C4 equatorial; N5 on C4 axial; C7 on C6 equatorial; C10 on C11 equatorial; F12 on C11 axial; N14 on C13 axial; Br19 on C18 equatorial; C4 on C6 equatorial; F12 on C11 axial; C13 on C11 equatorial	9.41
3	C1-C2-O3-C4 -160°; C2-O3-C4-N5 178°; O3-C4-N5-H23 -63°; C11-C13-N14-O15 77°; O3 on C4 equatorial; N5 on C4 axial; C7 on C6 equatorial; C10 on C11 equatorial; F12 on C11 axial; N14 on C13 axial; Br19 on C18 equatorial; C4 on C6 equatorial; F12 on C11 axial; C13 on C11 equatorial	10.31
4	C1-C2-O3-C4 157°; C2-O3-C4-N5 -174°; O3-C4-N5-H23 -56°; C11-C13-N14-O15 78°; O3 on C4 equatorial; N5 on C4 axial; C7 on C6 equatorial; C10 on C11 equatorial; F12 on C11 axial; N14 on C13 axial; Br19 on C18 equatorial; C4 on C6 equatorial; F12 on C11 axial; C13 on C11 equatorial	11.15

**C=CO[C@@]1(N)[C@@H]2CCCC[C@@]2(F)[C@H]([N+](=O)[O-])O[C@@H]1Br**

conformer	shape	ΔE (kJ/mol)
1	C1-C2-O3-C4 -168°; C2-O3-C4-N5 -34°; O3-C4-N5-H23 -74°; C11-C13-N14-O15 -95°; O3 on C4 equatorial; N5 on C4 axial; C7 on C6 equatorial; C10 on C11 equatorial; F12 on C11 axial; N14 on C13 equatorial; Br19 on C18 equatorial; C4 on C6 equatorial; F12 on C11 axial; C13 on C11 equatorial	0.00
2	C1-C2-O3-C4 167°; C2-O3-C4-N5 9°; O3-C4-N5-H23 157°; C11-C13-N14-O15 82°; O3 on C4 equatorial; N5 on C4 axial; C7 on C6 equatorial; C10 on C11 equatorial; F12 on C11 axial; N14 on C13 equatorial; Br19 on C18 equatorial; C4 on C6 equatorial; F12 on C11 axial; C13 on C11 equatorial	2.77
3	C1-C2-O3-C4 159°; C2-O3-C4-N5 -175°; O3-C4-N5-H23 -61°; C11-C13-N14-O15 -95°; O3 on C4 equatorial; N5 on C4 axial; C7 on C6 equatorial; C10 on C11 equatorial; F12 on C11 axial; N14 on C13 equatorial; Br19 on C18 equatorial; C4 on C6 equatorial; F12 on C11 axial; C13 on C11 equatorial	13.74

**C=CO[C@@]1(N)[C@@H]2CCCC[C@]2(F)[C@H]([N+](=O)[O-])O[C@@H]1Br**

conformer	shape	ΔE (kJ/mol)
1	C1-C2-O3-C4 170°; C2-O3-C4-N5 33°; O3-C4-N5-H23 -74°; C11-C13-N14-O15 84°; O3 on C4 equatorial; N5 on C4 axial; C7 on C6 equatorial; C10 on C11 axial; F12 on C11 equatorial; N14 on C13 equatorial; Br19 on C18 equatorial; C4 on C6 axial; F12 on C11 axial; C13 on C11 equatorial	0.00
2	C1-C2-O3-C4 -158°; C2-O3-C4-N5 25°; O3-C4-N5-H23 -73°; C11-C13-N14-O15 84°; O3 on C4 equatorial; N5 on C4 axial; C7 on C6 equatorial; C10 on C11 axial; F12 on C11 equatorial; N14 on C13 equatorial; Br19 on C18 equatorial; C4 on C6 axial; F12 on C11 axial; C13 on C11 equatorial	0.38
3	C1-C2-O3-C4 -152°; C2-O3-C4-N5 -57°; O3-C4-N5-H23 180°; C11-C13-N14-O15 93°; hydrogen bond N5-H···O16 2.23 Å	1.26
4	C1-C2-O3-C4 -168°; C2-O3-C4-N5 -36°; O3-C4-N5-H23 176°; C11-C13-N14-O15 84°; O3 on C4 equatorial; N5 on C4 axial; C7 on C6 equatorial; C10 on C11 axial; F12 on C11 equatorial; N14 on C13 equatorial; Br19 on C18 equatorial; C4 on C6 axial; F12 on C11 axial; C13 on C11 equatorial	2.07
5	C1-C2-O3-C4 149°; C2-O3-C4-N5 -176°; O3-C4-N5-H23 -63°; C11-C13-N14-O15 85°; O3 on C4 equatorial; N5 on C4 axial; C7 on C6 equatorial; C10 on C11 axial; F12 on C11 equatorial; N14 on C13 equatorial; Br19 on C18 equatorial; C4 on C6 axial; F12 on C11 axial; C13 on C11 equatorial	4.56

**C=CO[C@@]1(O)C[C@@H](N)[C@H]1N**

conformer	shape	ΔE (kJ/mol)
1	C1-C2-O3-C4 -170°; C2-O3-C4-O5 -63°; O3-C4-O5-H14 -57°; C6-C7-N8-H18 47°; C7-C9-N10-H21 73°	0.00
2	C1-C2-O3-C4 172°; C2-O3-C4-O5 53°; O3-C4-O5-H14 62°; C6-C7-N8-H18 165°; C7-C9-N10-H21 65°	1.66
3	C1-C2-O3-C4 -174°; C2-O3-C4-O5 -69°; O3-C4-O5-H14 -60°; C6-C7-N8-H18 -75°; C7-C9-N10-H21 -86°	2.22
4	C1-C2-O3-C4 -176°; C2-O3-C4-O5 -69°; O3-C4-O5-H14 -59°; C6-C7-N8-H18 66°; C7-C9-N10-H21 145°	2.98
5	C1-C2-O3-C4 -175°; C2-O3-C4-O5 -65°; O3-C4-O5-H14 -52°; C6-C7-N8-H18 168°; C7-C9-N10-H21 68°	3.65